# Isomers (computed, gas phase, 298.15 K)

## C6H13F (±0.3 kcal/mol)

isomer: relative enthalpy (kcal/mol)
- CCC[C@H](F)CC: 0.0
- CC(C)(C)CCF: 2.2
- CC(C)CCCF: 3.5
- CCC[C@H](C)CF: 3.6

## C11H14BrF3N2O2 (±0.3 kcal/mol)

- CN[C@H]1C[C@H](C(F)(F)F)C[C@]1(Br)[C@H](O)c1cnco1: 0.0
- CN[C@H]1C[C@@H](C(F)(F)F)C[C@]1(Br)[C@@H](O)c1cnco1: 3.0
- CN[C@H]1C[C@H](C(F)(F)F)C[C@@]1(Br)[C@@H](O)c1cnco1: 3.4
- CN[C@H]1C[C@H](C(F)(F)F)C[C@@]1(Br)[C@H](O)c1cnco1: 4.4

## C18H20N2OS (±0.3 kcal/mol)

- O=C(CN[C@H]1CCc2ccc3cnccc3c2C1)[C@H]1C[C@@H]1S: 0.0
- O=C(CN[C@H]1CCc2ccc3cnccc3c2C1)[C@@H]1C[C@H]1S: 0.6
- O=C(CN[C@H]1CCc2ccc3cnccc3c2C1)[C@H]1C[C@H]1S: 0.8
- O=C(CN[C@H]1CCc2ccc3cnccc3c2C1)[C@@H]1C[C@@H]1S: 1.8

## C15H23N7S2 (±0.3 kcal/mol)

- C=C[C@H]1CNC[C@@]2(N)CC[C@](C#Cc3nnns3)(N(N)CSC)[C@@H]12: 0.0
- C=C[C@H]1CNC[C@@]2(N)CC[C@](C#Cc3nnns3)(N(N)CSC)[C@H]12: 1.5
- C=C[C@H]1CNC[C@]2(N)CC[C@](C#Cc3nnns3)(N(N)CSC)[C@@H]12: 2.4
- C=C[C@H]1CNC[C@]2(N)CC[C@@](C#Cc3nnns3)(N(N)CSC)[C@@H]12: 6.0

## C3H6ClN (±0.15 kcal/mol)

- C/C=N/CCl: 0.0
- C/C=N\CCl: 2.7

## C12H22O2 (±0.2 kcal/mol)

- C=C[C@H](COC)OC/C=C/C(C)(C)C: 0.0
- C=C[C@H](COC)OC/C=C\C(C)(C)C: 5.3

## C5H5NOS (±0.18 kcal/mol)

- C[S@](=O)[C@@H]1C=C1C#N: 0.0
- C[S@](=O)[C@H]1C=C1C#N: 0.8

## C16H24F2N4O2 (±0.3 kcal/mol)

- CO[C@H]1C[C@](/C=C/CN(CO)c2c[nH]nn2)(C(F)F)CC[C@@H]2C[C@@H]21: 0.0
- CO[C@H]1C[C@](/C=C\CN(CO)c2c[nH]nn2)(C(F)F)CC[C@@H]2C[C@@H]21: 4.1
- CO[C@H]1C[C@@](/C=C/CN(CO)c2c[nH]nn2)(C(F)F)CC[C@H]2C[C@@H]21: 7.1
- CO[C@H]1C[C@](/C=C/CN(CO)c2c[nH]nn2)(C(F)F)CC[C@H]2C[C@@H]21: 11.2